Relaxed molecules, computed positions (Å). Atoms in the order of the SMILES, hydrogens last

C1: at (-0.693, -0.765, 2.724)
O2: at (0.002, -0.674, 1.500)
C3: at (-0.430, -1.634, 0.562)
C4: at (0.386, -1.440, -0.704)
C5: at (0.110, -0.101, -1.332)
N6: at (0.652, 1.024, -1.124)
C7: at (1.683, 1.163, -0.122)
C8: at (1.125, 1.816, 1.126)
O9: at (1.774, 1.986, 2.128)
O10: at (-0.904, -0.214, -2.217)
C11: at (-1.316, 1.000, -2.841)
H12: at (-0.296, 0.009, 3.373)
H13: at (-1.765, -0.607, 2.578)
H14: at (-0.540, -1.743, 3.189)
H15: at (-0.274, -2.644, 0.957)
H16: at (-1.499, -1.510, 0.353)
H17: at (0.118, -2.212, -1.423)
H18: at (1.442, -1.543, -0.464)
H19: at (2.163, 0.236, 0.192)
H20: at (2.459, 1.827, -0.508)
H21: at (0.075, 2.144, 1.054)
H22: at (-2.136, 0.724, -3.495)
H23: at (-1.643, 1.721, -2.095)
H24: at (-0.498, 1.434, -3.409)

SMILES: COCC/C(=N\CC=O)OC

---

Cl1: at (4.128, 2.427, -0.851)
C2: at (2.694, 1.474, -0.676)
C3: at (2.372, 0.944, 0.567)
C4: at (1.221, 0.180, 0.699)
C5: at (0.394, -0.062, -0.397)
C6: at (-0.867, -0.856, -0.231)
C7: at (-2.020, -0.124, 0.457)
C8: at (-2.649, -1.242, 1.276)
N9: at (-1.571, -2.256, 1.421)
N10: at (-0.636, -2.060, 0.634)
C11: at (0.742, 0.472, -1.633)
C12: at (1.889, 1.245, -1.782)
H13: at (3.020, 1.126, 1.412)
H14: at (0.975, -0.245, 1.663)
H15: at (-1.172, -1.257, -1.201)
H16: at (-1.627, 0.659, 1.105)
H17: at (-2.708, 0.327, -0.252)
H18: at (-2.990, -0.954, 2.266)
H19: at (-3.473, -1.741, 0.765)
H20: at (0.117, 0.282, -2.496)
H21: at (2.160, 1.660, -2.742)

SMILES: Clc1ccc([C@@H]2CCN=N2)cc1